# Enthalpies of homolysis of CC(=O)OCC(=O)Nc1cccc(C(C)C)c1, calculated (gas phase, 298.15 K, machine-learned potential, ±0.03 eV)

bond: radicals formed; enthalpy of homolysis (eV)
C-C: C[CH]c1cccc(NC(=O)COC(C)=O)c1 + [CH3]; 3.347
C-O: CC([O])=O + [CH2]C(=O)Nc1cccc(C(C)C)c1; 3.656
C-N: CC(=O)OC[C]=O + CC(C)c1cccc([NH])c1; 3.691
C-C: [CH2]OC(C)=O + CC(C)c1cccc(N[C]=O)c1; 3.727
C-H: C[C](C)c1cccc(NC(=O)COC(C)=O)c1 + [H]; 3.772
C-H: CC(=O)O[CH]C(=O)Nc1cccc(C(C)C)c1 + [H]; 4.005
C-C: [CH3] + CC(C)c1cccc(NC(=O)CO[C]=O)c1; 4.121
N-H: CC(=O)OCC(=O)[N]c1cccc(C(C)C)c1 + [H]; 4.222
C-O: C[C]=O + CC(C)c1cccc(NC(=O)C[O])c1; 4.232
C-H: [CH2]C(=O)OCC(=O)Nc1cccc(C(C)C)c1 + [H]; 4.272
C-C: CC(=O)OCC(=O)Nc1c[c]ccc1 + C[CH]C; 4.381
C-H: [CH2]C(C)c1cccc(NC(=O)COC(C)=O)c1 + [H]; 4.415
C-N: CC(=O)OCC([NH])=O + CC(C)c1c[c]ccc1; 4.843
C-H: CC(=O)OCC(=O)Nc1[c]c(C(C)C)ccc1 + [H]; 4.878
C-H: CC(=O)OCC(=O)Nc1c[c]cc(C(C)C)c1 + [H]; 4.883
C-H: CC(=O)OCC(=O)Nc1cc[c]c(C(C)C)c1 + [H]; 4.909
C-H: CC(=O)OCC(=O)Nc1[c]ccc(C(C)C)c1 + [H]; 4.932